## Proton affinities of NN=CC=Cc1cccs1 (computed, isolated molecules, 298.15 K, ±0.5 kcal/mol)

ion formed: atom, proton affinity (kcal/mol)
- N[NH+]=CC=Cc1cccs1: N, 222.6
- [NH3+]N=CC=Cc1cccs1: N, 212.8